Computed conformers (gas phase, atoms numbered as in the SMILES, hydrogens last, machine-learned potential, ±0.1 kcal/mol)

**O=C(c1ccnnc1)n1cccn1**

conformer: shape | energy above the lowest (kcal/mol)
1: O1-C2-C3-C4 -148°; O1-C2-N9-C10 5° | 0.00
2: O1-C2-C3-C4 29°; O1-C2-N9-C10 6° | 0.14
3: O1-C2-C3-C4 38°; O1-C2-N9-C10 -159° | 5.13
4: O1-C2-C3-C4 -135°; O1-C2-N9-C10 -158° | 5.52

**C#CC/N=C(/CCl)OC**

1: C2-C3-N4-C5 -74°; N4-C5-C6-Cl7 111°; N4-C5-O8-C9 161° | 0.00
2: C2-C3-N4-C5 -172°; N4-C5-C6-Cl7 109°; N4-C5-O8-C9 166° | 0.29
3: C2-C3-N4-C5 -81°; N4-C5-C6-Cl7 -109°; N4-C5-O8-C9 -166° | 0.42

**C#CC/N=C(\CCl)OC**

1: C2-C3-N4-C5 -79°; N4-C5-C6-Cl7 -83°; N4-C5-O8-C9 2° | 0.00
2: C2-C3-N4-C5 -112°; N4-C5-C6-Cl7 75°; N4-C5-O8-C9 -3° | 1.54
3: C2-C3-N4-C5 176°; N4-C5-C6-Cl7 81°; N4-C5-O8-C9 -2° | 1.64

**CS[C@H]([C@H](C)c1ncc2c(OC(F)(F)F)cc(N)cc2n1)[N+](=O)[O-]**

1: C1-S2-C3-C4 47°; S2-C3-C4-C5 177°; C3-C4-C6-N7 59°; C9-C10-O11-C12 178°; C10-O11-C12-F13 61° | 0.00
2: C1-S2-C3-C4 47°; S2-C3-C4-C5 179°; C3-C4-C6-N7 -121°; C9-C10-O11-C12 -178°; C10-O11-C12-F13 60° | 0.43
3: C1-S2-C3-C4 -165°; S2-C3-C4-C5 -178°; C3-C4-C6-N7 53°; C9-C10-O11-C12 -175°; C10-O11-C12-F13 59° | 1.01

**CS[C@H]([C@@H](C)c1ncc2c(OC(F)(F)F)cc(N)cc2n1)[N+](=O)[O-]**

1: C1-S2-C3-C4 -164°; S2-C3-C4-C5 69°; C3-C4-C6-N7 159°; C9-C10-O11-C12 -180°; C10-O11-C12-F13 180° | 0.00
2: C1-S2-C3-C4 49°; S2-C3-C4-C5 61°; C3-C4-C6-N7 161°; C9-C10-O11-C12 -103°; C10-O11-C12-F13 55° | 0.09
3: C1-S2-C3-C4 -164°; S2-C3-C4-C5 73°; C3-C4-C6-N7 -36°; C9-C10-O11-C12 -103°; C10-O11-C12-F13 175° | 0.72
4: C1-S2-C3-C4 -164°; S2-C3-C4-C5 72°; C3-C4-C6-N7 -33°; C9-C10-O11-C12 -179°; C10-O11-C12-F13 -61° | 0.73
5: C1-S2-C3-C4 48°; S2-C3-C4-C5 62°; C3-C4-C6-N7 -39°; C9-C10-O11-C12 -176°; C10-O11-C12-F13 58° | 1.04

**N#C[C@H](CC=O)C(=O)NCC1CC1**

1: C2-C3-C4-C5 -64°; C3-C4-C5-O6 -2°; C2-C3-C7-O8 170°; C3-C7-N9-C10 -180°; C7-N9-C10-C11 81° | 0.00
2: C2-C3-C4-C5 161°; C3-C4-C5-O6 -33°; C2-C3-C7-O8 147°; C3-C7-N9-C10 -176°; C7-N9-C10-C11 94° | 0.15
3: C2-C3-C4-C5 171°; C3-C4-C5-O6 -7°; C2-C3-C7-O8 93°; C3-C7-N9-C10 -178°; C7-N9-C10-C11 -166° | 0.64
4: C2-C3-C4-C5 168°; C3-C4-C5-O6 -12°; C2-C3-C7-O8 110°; C3-C7-N9-C10 -176°; C7-N9-C10-C11 99° | 0.68
5: C2-C3-C4-C5 171°; C3-C4-C5-O6 -8°; C2-C3-C7-O8 99°; C3-C7-N9-C10 -175°; C7-N9-C10-C11 89° | 0.68